Computed vibrations (isolated molecules, harmonic)

**COC(=O)c1c(N(C)C[N+](=O)[O-])[nH]c2ncccc12, C11H12N4O4**

Vibrational wavenumbers, cm⁻¹: 31, 38, 58, 76, 88, 117, 126, 156, 164, 179, 194, 230, 280, 283, 305, 342, 358, 376, 386, 431, 442, 472, 501, 552, 571, 596, 637, 654, 674, 697, 737, 785, 793, 813, 818, 882, 889, 936, 954, 990, 999, 1007, 1064, 1073, 1122, 1141, 1152, 1182, 1186, 1218, 1225, 1236, 1301, 1308, 1330, 1338, 1348, 1370, 1406, 1410, 1453, 1460, 1475, 1492, 1496, 1497, 1502, 1510, 1528, 1539, 1598, 1620, 1627, 1653, 1743, 3018, 3065, 3107, 3116, 3147, 3148, 3176, 3184, 3190, 3206, 3230, 3662
Zero-point energy: 6.476 eV
Entropy at 298.15 K (vibrations below 60 cm^-1 counted as 60): 554.1 J/(mol K)
Rotational constants (GHz): 0.491, 0.316, 0.224

**FC(F)(F)O[C@@H]1SCC[C@@H]2C[C@@H](Br)CC[C@@H]21, C10H14BrF3OS**

Vibrational wavenumbers, cm⁻¹: 18, 50, 68, 73, 122, 141, 170, 189, 222, 257, 264, 286, 296, 324, 376, 424, 430, 461, 477, 535, 592, 622, 631, 646, 674, 700, 748, 769, 815, 846, 866, 880, 902, 929, 969, 995, 1016, 1046, 1054, 1078, 1086, 1104, 1122, 1139, 1164, 1192, 1199, 1215, 1243, 1254, 1265, 1275, 1287, 1306, 1313, 1323, 1334, 1340, 1345, 1362, 1385, 1392, 1405, 1410, 1424, 1474, 1484, 1487, 1502, 1512, 2998, 3007, 3031, 3037, 3038, 3040, 3056, 3058, 3083, 3090, 3098, 3106, 3111, 3114
Zero-point energy: 6.458 eV
Entropy at 298.15 K (vibrations below 60 cm^-1 counted as 60): 521.6 J/(mol K)
Rotational constants (GHz): 0.734, 0.157, 0.140